**Conformers (calculated, gas phase, atoms numbered as in the SMILES, hydrogens last, ±0.4 kJ/mol)**

C=C/C=C\C(=O)OCc1ccc(Cl)cc1

conformer	shape	energy above the lowest (kJ/mol)
1	C1-C2-C3-C4 179°; C3-C4-C5-O6 1°; C4-C5-O7-C8 -179°; C5-O7-C8-C9 87°; O7-C8-C9-C10 -94°	0.00
2	C1-C2-C3-C4 -179°; C3-C4-C5-O6 -4°; C4-C5-O7-C8 -179°; C5-O7-C8-C9 83°; O7-C8-C9-C10 80°	0.01
3	C1-C2-C3-C4 -179°; C3-C4-C5-O6 -3°; C4-C5-O7-C8 -178°; C5-O7-C8-C9 87°; O7-C8-C9-C10 88°	0.10
4	C1-C2-C3-C4 180°; C3-C4-C5-O6 0°; C4-C5-O7-C8 -180°; C5-O7-C8-C9 -180°; O7-C8-C9-C10 -89°	2.99
5	C1-C2-C3-C4 180°; C3-C4-C5-O6 -172°; C4-C5-O7-C8 -177°; C5-O7-C8-C9 84°; O7-C8-C9-C10 81°	6.39

C=C[C@H](CC)OC/C=C\C(C)C

conformer	shape	energy above the lowest (kJ/mol)
1	C1-C2-C3-C4 -118°; C2-C3-C4-C5 177°; C2-C3-O6-C7 -62°; C3-O6-C7-C8 -61°; O6-C7-C8-C9 -73°	0.00
2	C1-C2-C3-C4 -119°; C2-C3-C4-C5 177°; C2-C3-O6-C7 -71°; C3-O6-C7-C8 -176°; O6-C7-C8-C9 -130°	0.05
3	C1-C2-C3-C4 -117°; C2-C3-C4-C5 64°; C2-C3-O6-C7 -69°; C3-O6-C7-C8 179°; O6-C7-C8-C9 134°	1.65
4	C1-C2-C3-C4 123°; C2-C3-C4-C5 -68°; C2-C3-O6-C7 -169°; C3-O6-C7-C8 66°; O6-C7-C8-C9 -120°	3.07
5	C1-C2-C3-C4 -115°; C2-C3-C4-C5 65°; C2-C3-O6-C7 -60°; C3-O6-C7-C8 100°; O6-C7-C8-C9 -132°	3.96

N#Cc1ccc(CO[SiH2]C(F)(F)F)cc1

conformer	shape	energy above the lowest (kJ/mol)
1	C5-C6-C7-O8 -65°; C6-C7-O8-Si9 -57°; C7-O8-Si9-C10 -60°; O8-Si9-C10-F11 -58°	0.00
2	C5-C6-C7-O8 0°; C6-C7-O8-Si9 159°; C7-O8-Si9-C10 67°; O8-Si9-C10-F11 -177°	1.51
3	C5-C6-C7-O8 153°; C6-C7-O8-Si9 -98°; C7-O8-Si9-C10 73°; O8-Si9-C10-F11 -61°	1.52
4	C5-C6-C7-O8 128°; C6-C7-O8-Si9 -62°; C7-O8-Si9-C10 -144°; O8-Si9-C10-F11 63°	6.79
5	C5-C6-C7-O8 -29°; C6-C7-O8-Si9 -76°; C7-O8-Si9-C10 144°; O8-Si9-C10-F11 59°	6.97

C#C[C@H]1CC[C@H]2O[C@H](OC)S[C@@H](C(C)(C)CNCC(C)(C)C)[C@@H]2C1

conformer	shape	energy above the lowest (kJ/mol)
1	O7-C8-O9-C10 61°; S11-C12-C13-C14 -154°; C12-C13-C16-N17 178°; C13-C16-N17-C18 -107°; C16-N17-C18-C19 174°; C2 on C3 axial; O7 on C6 equatorial; C12 on C23 equatorial; C5 on C6 equatorial; O9 on C8 axial; C13 on C12 equatorial; C24 on C23 equatorial	0.00
2	O7-C8-O9-C10 61°; S11-C12-C13-C14 -35°; C12-C13-C16-N17 -168°; C13-C16-N17-C18 -173°; C16-N17-C18-C19 107°; C2 on C3 axial; O7 on C6 equatorial; C12 on C23 equatorial; C5 on C6 equatorial; O9 on C8 axial; C13 on C12 equatorial; C24 on C23 equatorial	0.92
3	O7-C8-O9-C10 166°; S11-C12-C13-C14 -155°; C12-C13-C16-N17 -66°; C13-C16-N17-C18 -160°; C16-N17-C18-C19 -78°; C2 on C3 axial; O7 on C6 equatorial; C12 on C23 equatorial; C5 on C6 equatorial; O9 on C8 axial; C13 on C12 equatorial; C24 on C23 equatorial	1.72
4	O7-C8-O9-C10 167°; S11-C12-C13-C14 81°; C12-C13-C16-N17 -173°; C13-C16-N17-C18 -150°; C16-N17-C18-C19 -69°; C2 on C3 axial; O7 on C6 equatorial; C12 on C23 equatorial; C5 on C6 equatorial; O9 on C8 axial; C13 on C12 equatorial; C24 on C23 equatorial	5.43
5	O7-C8-O9-C10 70°; S11-C12-C13-C14 -177°; C12-C13-C16-N17 -58°; C13-C16-N17-C18 168°; C16-N17-C18-C19 -175°	15.85

C#C[C@H]1CC[C@@H]2O[C@H](OC)S[C@@H](C(C)(C)CNCC(C)(C)C)[C@@H]2C1

conformer	shape	energy above the lowest (kJ/mol)
1	O7-C8-O9-C10 -64°; S11-C12-C13-C14 64°; C12-C13-C16-N17 63°; C13-C16-N17-C18 -175°; C16-N17-C18-C19 -176°	0.00
2	O7-C8-O9-C10 69°; S11-C12-C13-C14 57°; C12-C13-C16-N17 -87°; C13-C16-N17-C18 175°; C16-N17-C18-C19 173°	9.84
3	O7-C8-O9-C10 70°; S11-C12-C13-C14 56°; C12-C13-C16-N17 168°; C13-C16-N17-C18 175°; C16-N17-C18-C19 -175°	13.22
4	O7-C8-O9-C10 165°; S11-C12-C13-C14 -174°; C12-C13-C16-N17 -176°; C13-C16-N17-C18 172°; C16-N17-C18-C19 -105°	16.60
5	O7-C8-O9-C10 72°; S11-C12-C13-C14 -41°; C12-C13-C16-N17 -62°; C13-C16-N17-C18 -155°; C16-N17-C18-C19 -96°	20.28

C#C[C@H]1C[C@H](C=C)C(=O)O1

conformer	shape	energy above the lowest (kJ/mol)
1	C4-C5-C6-C7 15°	0.00
2	C4-C5-C6-C7 -116°	4.07
3	C4-C5-C6-C7 5°	4.60
4	C4-C5-C6-C7 -113°	5.22
5	C4-C5-C6-C7 129°	7.08